Bond strengths (calculated, gas phase, 298.15 K, machine-learned potential, ±2 kJ/mol)

O=C(CC1CC1)NCc1ccco1

bond,radicals formed,bond dissociation enthalpy (kJ/mol)
C-H,O=C(CC1CC1)N[CH]c1ccco1 + [H],336
C-N,[NH]C(=O)CC1CC1 + [CH2]c1ccco1,337
C-C,O=[C]NCc1ccco1 + [CH2]C1CC1,359
C-H,O=C([CH]C1CC1)NCc1ccco1 + [H],387
C-C,[CH2]C(=O)NCc1ccco1 + [CH]1CC1,400
C-N,O=[C]CC1CC1 + [NH]Cc1ccco1,411
C-C,[CH2]NC(=O)CC1CC1 + [c]1ccco1,439
C-H,O=C(C[C]1CC1)NCc1ccco1 + [H],443
C-H,O=C(CC1[CH]C1)NCc1ccco1 + [H],456
N-H,O=C(CC1CC1)[N]Cc1ccco1 + [H],458
C-H,O=C(CC1CC1)NCc1cc[c]o1 + [H],500
C-H,O=C(CC1CC1)NCc1c[c]co1 + [H],501
C-H,O=C(CC1CC1)NCc1[c]cco1 + [H],505

CSc1ccc(S(C)=O)[nH]1

bond,radicals formed,bond dissociation enthalpy (kJ/mol)
C-S,CSc1ccc([S]=O)[nH]1 + [CH3],209
C-S,[CH3] + CS(=O)c1ccc([S])[nH]1,250
C-S,CSc1cc[c][nH]1 + C[S]=O,304
N-H,CSC1=CC=C(S(C)=O)[N]1 + [H],363
C-S,C[S] + CS(=O)c1cc[c][nH]1,393
C-H,[CH2]Sc1ccc(S(C)=O)[nH]1 + [H],399
C-H,[CH2]S(=O)c1ccc(SC)[nH]1 + [H],431
C-H,CSc1c[c]c(S(C)=O)[nH]1 + [H],500
C-H,CSc1[c]cc(S(C)=O)[nH]1 + [H],500

NCCS(=O)(=O)NCC(F)(F)F

bond,radicals formed,bond dissociation enthalpy (kJ/mol)
N-S,NCC[S](=O)=O + [NH]CC(F)(F)F,314
C-S,[CH2]CN + O=[S](=O)NCC(F)(F)F,322
C-N,[NH2] + [CH2]CS(=O)(=O)NCC(F)(F)F,359
C-C,[CH2]N + [CH2]S(=O)(=O)NCC(F)(F)F,360
C-N,[NH]S(=O)(=O)CCN + [CH2]C(F)(F)F,375
C-H,N[CH]CS(=O)(=O)NCC(F)(F)F + [H],376
C-C,[CH2]NS(=O)(=O)CCN + F[C](F)F,389
C-H,NCCS(=O)(=O)N[CH]C(F)(F)F + [H],410
C-H,NC[CH]S(=O)(=O)NCC(F)(F)F + [H],417
N-H,[NH]CCS(=O)(=O)NCC(F)(F)F + [H],419
N-H,NCCS(=O)(=O)[N]CC(F)(F)F + [H],429
C-F,NCCS(=O)(=O)NC[C](F)F + [F],534

FC(F)(F)C1CC1

bond,radicals formed,bond dissociation enthalpy (kJ/mol)
C-H,FC(F)(F)C1[CH]C1 + [H],460
C-C,F[C](F)F + [CH]1CC1,461
C-H,FC(F)(F)[C]1CC1 + [H],462
C-F,[F] + F[C](F)C1CC1,530

C=CC(CC(C=C)P(C)C)c1ccco1

bond,radicals formed,bond dissociation enthalpy (kJ/mol)
C-P,C=C[CH]CC(C=C)c1ccco1 + C[P]C,248
C-C,C=C[CH]c1ccco1 + [CH2]C(C=C)P(C)C,268
C-P,C=CC(CC(C=C)c1ccco1)[P]C + [CH3],310
C-C,[CH2]C(C=C)c1ccco1 + C=C[CH]P(C)C,314
C-H,C=C[C](CC(C=C)P(C)C)c1ccco1 + [H],323
C-H,C=C[C](CC(C=C)c1ccco1)P(C)C + [H],353
C-C,[CH]=C + C=CC(C[CH]c1ccco1)P(C)C,355
C-C,C=CC(C[CH]P(C)C)c1ccco1 + [CH]=C,403
C-H,[CH2]P(C)C(C=C)CC(C=C)c1ccco1 + [H],406
C-C,C=C[CH]CC(C=C)P(C)C + [c]1ccco1,409
C-H,C=CC([CH]C(C=C)P(C)C)c1ccco1 + [H],413
C-H,C=[C]C(CC(C=C)c1ccco1)P(C)C + [H],450
C-H,C=[C]C(CC(C=C)P(C)C)c1ccco1 + [H],454
C-H,[CH]=CC(CC(C=C)P(C)C)c1ccco1 + [H],466
C-H,[CH]=CC(CC(C=C)c1ccco1)P(C)C + [H],466
C-H,C=CC(CC(C=C)P(C)C)c1c[c]co1 + [H],498
C-H,C=CC(CC(C=C)P(C)C)c1cc[c]o1 + [H],500
C-H,C=CC(CC(C=C)P(C)C)c1[c]cco1 + [H],502

C=CCC(O)(CC(N)=O)OC

bond,radicals formed,bond dissociation enthalpy (kJ/mol)
C-C,[CH2]C=C + CO[C](O)CC(N)=O,314
C-O,C=CCC([O])(O)CC(N)=O + [CH3],358
C-C,C=CC[C](O)OC + [CH2]C(N)=O,373
C-O,C=CC[C](O)CC(N)=O + C[O],374
C-C,[CH2]C(O)(CC=C)OC + N[C]=O,382
C-H,C=C[CH]C(O)(CC(N)=O)OC + [H],384
C-H,[CH2]OC(O)(CC=C)CC(N)=O + [H],402
C-H,C=CCC(O)([CH]C(N)=O)OC + [H],414
C-N,C=CCC(O)(C[C]=O)OC + [NH2],426
C-C,[CH]=C + [CH2]C(O)(CC(N)=O)OC,428
C-O,C=CC[C](CC(N)=O)OC + [OH],428
C-H,C=[C]CC(O)(CC(N)=O)OC + [H],453
O-H,C=CCC([O])(CC(N)=O)OC + [H],459
C-H,[CH]=CCC(O)(CC(N)=O)OC + [H],465
N-H,C=CCC(O)(CC([NH])=O)OC + [H],477

Cc1ccc(CO)nn1

bond,radicals formed,bond dissociation enthalpy (kJ/mol)
C-H,Cc1ccc([CH]O)nn1 + [H],335
C-O,[CH2]c1ccc(C)nn1 + [OH],356
C-H,[CH2]c1ccc(CO)nn1 + [H],385
C-C,Cc1cc[c]nn1 + [CH2]O,414
C-C,[CH3] + OCc1cc[c]nn1,428
O-H,Cc1ccc(C[O])nn1 + [H],445
C-H,Cc1c[c]c(CO)nn1 + [H],465
C-H,Cc1[c]cc(CO)nn1 + [H],466

CN(C)CCc1cccc(CN)c1

bond,radicals formed,bond dissociation enthalpy (kJ/mol)
C-C,[CH2]N(C)C + [CH2]c1cccc(CN)c1,288
C-N,[CH2]c1cccc(CCN(C)C)c1 + [NH2],306
C-N,[CH3] + C[N]CCc1cccc(CN)c1,325
C-N,C[N]C + [CH2]Cc1cccc(CN)c1,333
C-H,CN(C)CCc1cccc([CH]N)c1 + [H],336
C-H,CN(C)C[CH]c1cccc(CN)c1 + [H],367
C-H,[CH2]N(C)CCc1cccc(CN)c1 + [H],384
C-H,CN(C)[CH]Cc1cccc(CN)c1 + [H],386
C-C,CN(C)CCc1c[c]ccc1 + [CH2]N,397
N-H,CN(C)CCc1cccc(C[NH])c1 + [H],418
C-C,[CH2]CN(C)C + NCc1c[c]ccc1,428
C-H,CN(C)CCc1[c]c(CN)ccc1 + [H],470
C-H,CN(C)CCc1c[c]cc(CN)c1 + [H],470
C-H,CN(C)CCc1cc[c]c(CN)c1 + [H],471
C-H,CN(C)CCc1[c]ccc(CN)c1 + [H],472